Interaction energies (calculated, gas phase, molecules kept rigid in the shapes that they have in contact, zero with the same shapes far apart, ±0.1 kcal/mol)

**C[SiH2]C1CC1 and O, Si···O**

distance (Å)  interaction energy (kcal/mol)
3.16          -1.9
3.36          -3.0
3.56          -3.3
3.76          -3.1
3.96          -2.8
4.26          -2.2
4.56          -1.6
5.06          -1.0
5.56          -0.6
6.56          -0.2
7.56          -0.1
9.56          0.0

**C[SiH2][Si](C)(C)C and c1ccsc1, Si···C**

distance (Å)  interaction energy (kcal/mol)
3.49          -1.9
3.69          -3.3
3.89          -3.7
4.09          -3.5
4.29          -3.1
4.59          -2.4
4.89          -1.8
5.39          -1.1
5.89          -0.7
6.89          -0.3
7.89          -0.1
9.89          0.0

**F[C@@H]1CN1 and C#N, N···H**

distance (Å)  interaction energy (kcal/mol)
1.73          -3.1
1.93          -5.6
2.13          -6.1
2.33          -5.8
2.53          -5.2
2.83          -4.2
3.13          -3.3
3.63          -2.2
4.13          -1.5
5.13          -0.8
6.13          -0.5
8.13          -0.2

**CO[C@@H](O)Cl and Clc1ccccc1, O···Cl**

distance (Å)  interaction energy (kcal/mol)
3.06          -3.1
3.26          -5.2
3.46          -5.7
3.66          -5.4
3.86          -4.8
4.16          -3.7
4.46          -2.8
4.96          -1.7
5.46          -1.0
6.46          -0.4
7.46          -0.2
9.46          -0.1

**[SiH3]c1cc[nH]n1 and CC(N)=O, H···O**

distance (Å)  interaction energy (kcal/mol)
1.42          -4.3
1.62          -10.3
1.82          -11.6
2.02          -10.9
2.22          -9.5
2.52          -7.3
2.82          -5.5
3.32          -3.5
3.82          -2.3
4.82          -1.1
5.82          -0.6
7.82          -0.3

**NCCN=O and Cc1ccccc1, C···C**

distance (Å)  interaction energy (kcal/mol)
3.13          -3.1
3.33          -5.5
3.53          -6.0
3.73          -5.7
3.93          -5.1
4.23          -4.0
4.53          -3.0
5.03          -1.9
5.53          -1.2
6.53          -0.5
7.53          -0.3
9.53          -0.1